# Isomers, calculated (gas phase, 298.15 K)

## C11H14N2O (±0.6 kcal/mol)

isomer,ΔH relative to the lowest isomer listed (kcal/mol)
CC(=O)Nc1ccc2c(c1)NCCC2,0.0
CC(=O)Nc1ccc2c(c1)CCNC2,6.1

## C11H13FO2 (±0.2 kcal/mol)

isomer,ΔH relative to the lowest isomer listed (kcal/mol)
COC/C=C(/O)Cc1ccc(F)cc1,4.1
COC/C=C(\O)Cc1ccc(F)cc1,0.0

## C12H24N2O4S2 (±0.9 kcal/mol)

isomer,ΔH relative to the lowest isomer listed (kcal/mol)
O=S(=O)(N[C@@H]1CCC[C@H](O)[C@@]1(S)NO)C1CCCCC1,24.1
COC(=O)CS[C@@H]1C[C@H](C)[C@](C(C)C)(S(N)(=O)=O)CN1,0.0

## C4H5NOS (±0.17 kcal/mol)

isomer,ΔH relative to the lowest isomer listed (kcal/mol)
N#CC/C(O)=C/S,0.0
N#CC/C(O)=C\S,3.7

## C10H9BrFN (±0.6 kcal/mol)

isomer,ΔH relative to the lowest isomer listed (kcal/mol)
N#Cc1ccc(CC[C@@H](F)Br)cc1,0.0
N#C[C@@H](Br)CCc1ccc(F)cc1,4.5

## C9H10BrNO (±0.2 kcal/mol)

isomer,ΔH relative to the lowest isomer listed (kcal/mol)
C=C[C@@H](N/C=C/Br)c1ccco1,2.9
C=C[C@@H](N/C=C\Br)c1ccco1,0.0

## C11H21P (±0.2 kcal/mol)

isomer,ΔH relative to the lowest isomer listed (kcal/mol)
CP(C)[C@@]12CCCC[C@@H]1CCC2,0.0
CP(C)[C@@]12CCCC[C@H]1CCC2,2.9

## C12H18F3N2O3P (±0.3 kcal/mol)

isomer,ΔH relative to the lowest isomer listed (kcal/mol)
CCC[P@@](C)[C@@H](COC(F)(F)F)OCOc1ccnnc1,0.4
CCC[P@@](C)[C@H](COC(F)(F)F)OCOc1ccnnc1,0.0